Bond dissociation enthalpy by substituent (computed, isolated molecules, 298.15 K, from a machine-learned potential, ±2 kJ/mol):

substituent     molecule            product                      bond dissociation enthalpy (kJ/mol)
acetoxy         CC(=O)OCC(N)CCN     CC(=O)OCC(N)[CH]CN + [H]     418
chloro          NCCC(N)CCl          NC[CH]C(N)CCl + [H]          422
isopropyl       CC(C)CC(N)CCN       CC(C)CC(N)[CH]CN + [H]       416
carbamoyl       NCCC(N)CC(N)=O      NC[CH]C(N)CC(N)=O + [H]      416
bromo           NCCC(N)CBr          NC[CH]C(N)CBr + [H]          415
methylsulfonyl  CS(=O)(=O)CC(N)CCN  CS(=O)(=O)CC(N)[CH]CN + [H]  413
fluoro          NCCC(N)CF           NC[CH]C(N)CF + [H]           418
aminomethyl     NCCC(N)CCN          NC[CH]C(N)CCN + [H]          415

substituent    molecule                        product                                 bond dissociation enthalpy (kJ/mol)
H              CC(=O)Nc1cccc(C(=O)O)c1         CC(=O)[N]c1cccc(C(=O)O)c1 + [H]         409
ethyl          CCCC(=O)Nc1cccc(C(=O)O)c1       CCCC(=O)[N]c1cccc(C(=O)O)c1 + [H]       421
fluoro         O=C(CF)Nc1cccc(C(=O)O)c1        O=C(CF)[N]c1cccc(C(=O)O)c1 + [H]        431
chloro         O=C(CCl)Nc1cccc(C(=O)O)c1       O=C(CCl)[N]c1cccc(C(=O)O)c1 + [H]       418
dimethylamino  CN(C)CC(=O)Nc1cccc(C(=O)O)c1    CN(C)CC(=O)[N]c1cccc(C(=O)O)c1 + [H]    428
acetamido      CC(=O)NCC(=O)Nc1cccc(C(=O)O)c1  CC(=O)NCC(=O)[N]c1cccc(C(=O)O)c1 + [H]  417
bromo          O=C(CBr)Nc1cccc(C(=O)O)c1       O=C(CBr)[N]c1cccc(C(=O)O)c1 + [H]       422
cyano          N#CCC(=O)Nc1cccc(C(=O)O)c1      N#CCC(=O)[N]c1cccc(C(=O)O)c1 + [H]      415

substituent     molecule                                                           product                             bond dissociation enthalpy (kJ/mol)
cyclobutyl      (4-(trifluoromethyl)phenyl)cyclobutane (FC(F)(F)c1ccc(C2CCC2)cc1)  FC(F)(F)c1c[c]c(C2CCC2)cc1 + [H]    473
methoxy         COc1ccc(C(F)(F)F)cc1                                               COc1[c]cc(C(F)(F)F)cc1 + [H]        473
fluoromethyl    FCc1ccc(C(F)(F)F)cc1                                               FCc1[c]cc(C(F)(F)F)cc1 + [H]        474
2-hydroxyethyl  OCCc1ccc(C(F)(F)F)cc1                                              OCCc1[c]cc(C(F)(F)F)cc1 + [H]       473
H               trifluoromethylbenzene (FC(F)(F)c1ccccc1)                          FC(F)(F)c1c[c]ccc1 + [H]            474
ethyl           CCc1ccc(C(F)(F)F)cc1                                               CCc1[c]cc(C(F)(F)F)cc1 + [H]        473
2-furyl         2-(4-(trifluoromethyl)phenyl)furan (FC(F)(F)c1ccc(-c2ccco2)cc1)    FC(F)(F)c1c[c]c(-c2ccco2)cc1 + [H]  479
allyl           C=CCc1ccc(C(F)(F)F)cc1                                             C=CCc1[c]cc(C(F)(F)F)cc1 + [H]      474